Enthalpies of homolysis (computed, gas phase, 298.15 K, some bonds left out, ±0.5 kcal/mol):

C#CCN(C)C(=O)CC(=O)O:

bond: radicals formed | enthalpy of homolysis (kcal/mol)
C-C: [C]#C + [CH2]N(C)C(=O)CC(=O)O | 115.2
C-N: C#C[CH2] + C[N]C(=O)CC(=O)O | 77.6
C-N: C#CC[N]C(=O)CC(=O)O + [CH3] | 93.3
C-N: C#CC[N]C + O=[C]CC(=O)O | 94.6
C-C: C#CCN(C)[C]=O + [CH2]C(=O)O | 82.0
C-C: C#CCN(C)C([CH2])=O + O=[C]O | 89.8
C-O: C#CCN(C)C(=O)C[C]=O + [OH] | 110.9
C-H: [C]#CCN(C)C(=O)CC(=O)O + [H] | 133.6
C-H: C#C[CH]N(C)C(=O)CC(=O)O + [H] | 82.6
C-H: C#CCN([CH2])C(=O)CC(=O)O + [H] | 94.2
C-H: C#CCN(C)C(=O)[CH]C(=O)O + [H] | 93.2
O-H: C#CCN(C)C(=O)CC([O])=O + [H] | 112.1

CN=CCc1ccccc1:

C-N: [CH3] + [N]=CCc1ccccc1 | 74.5
C-C: [CH]=NC + [CH2]c1ccccc1 | 77.8
C-C: [CH2]C=NC + [c]1ccccc1 | 91.5
C-H: [CH2]N=CCc1ccccc1 + [H] | 89.1
C-H: CN=[C]Cc1ccccc1 + [H] | 97.6
C-H: CN=C[CH]c1ccccc1 + [H] | 80.9
C-H: CN=CCc1[c]cccc1 + [H] | 112.6
C-H: CN=CCc1c[c]ccc1 + [H] | 112.5
C-H: CN=CCc1cc[c]cc1 + [H] | 112.9

COC12CCCCCC1CC(S(N)(=O)=O)C2:

C-O: [CH3] + NS(=O)(=O)C1CC2CCCCCC2([O])C1 | 81.6
C-O: C[O] + NS(=O)(=O)C1C[C]2CCCCCC2C1 | 83.0
C-S: COC12C[CH]CC1CCCCC2 + N[S](=O)=O | 76.4
N-S: COC12CCCCCC1CC([S](=O)=O)C2 + [NH2] | 77.9
C-H: [CH2]OC12CCCCCC1CC(S(N)(=O)=O)C2 + [H] | 95.6
C-H: COC12[CH]CCCCC1CC(S(N)(=O)=O)C2 + [H] | 97.0
C-H: COC12C[CH]CCCC1CC(S(N)(=O)=O)C2 + [H] | 98.2
C-H: COC12CC[CH]CCC1CC(S(N)(=O)=O)C2 + [H] | 97.0
C-H: COC12CCC[CH]CC1CC(S(N)(=O)=O)C2 + [H] | 98.1
C-H: COC12CCCC[CH]C1CC(S(N)(=O)=O)C2 + [H] | 97.5
C-H: COC12CCCCC[C]1CC(S(N)(=O)=O)C2 + [H] | 93.7
C-H: COC12CCCCCC1[CH]C(S(N)(=O)=O)C2 + [H] | 96.1
C-H: COC12CCCCCC1C[C](S(N)(=O)=O)C2 + [H] | 98.9
N-H: COC12CCCCCC1CC(S([NH])(=O)=O)C2 + [H] | 106.0
C-H: COC12[CH]C(S(N)(=O)=O)CC1CCCCC2 + [H] | 97.5

C#CC(C)CCC=O:

C-C: [C]#C + C[CH]CCC=O | 124.4
C-C: C#C[CH]CCC=O + [CH3] | 79.1
C-C: C#C[CH]C + [CH2]CC=O | 78.3
C-C: C#CC([CH2])C + [CH2]C=O | 84.9
C-C: C#CC(C)C[CH2] + [CH]=O | 84.5
C-H: [C]#CC(C)CCC=O + [H] | 132.9
C-H: C#C[C](C)CCC=O + [H] | 87.2
C-H: C#CC([CH2])CCC=O + [H] | 102.8
C-H: C#CC(C)[CH]CC=O + [H] | 100.8
C-H: C#CC(C)C[CH]C=O + [H] | 91.3
C-H: C#CC(C)CC[C]=O + [H] | 89.6

O=C(O)C1CCCC(Cl)O1:

C-O: O=[C]C1CCCC(Cl)O1 + [OH] | 109.0
C-C: O=[C]O + ClC1CCC[CH]O1 | 88.7
C-Cl: O=C(O)C1CCC[CH]O1 + [Cl] | 84.7
O-H: [O]C(=O)C1CCCC(Cl)O1 + [H] | 110.7
C-H: O=C(O)C1[CH]CCC(Cl)O1 + [H] | 100.6
C-H: O=C(O)C1C[CH]CC(Cl)O1 + [H] | 100.1
C-H: O=C(O)C1CCC[C](Cl)O1 + [H] | 97.2

Cc1ccc(C(C=O)C=CC(N)=O)cc1:

C-C: [CH3] + NC(=O)C=CC(C=O)c1cc[c]cc1 | 103.4
C-C: Cc1cc[c]cc1 + NC(=O)C=C[CH]C=O | 82.4
C-C: Cc1ccc([CH]C=CC(N)=O)cc1 + [CH]=O | 58.3
C-C: Cc1ccc([CH]C=O)cc1 + [CH]=CC(N)=O | 82.5
C-C: [CH]=CC(C=O)c1ccc(C)cc1 + N[C]=O | 100.4
C-N: Cc1ccc(C(C=O)C=C[C]=O)cc1 + [NH2] | 98.4
C-H: [CH2]c1ccc(C(C=O)C=CC(N)=O)cc1 + [H] | 89.4
C-H: Cc1[c]cc(C(C=O)C=CC(N)=O)cc1 + [H] | 112.4
C-H: Cc1c[c]c(C(C=O)C=CC(N)=O)cc1 + [H] | 112.5
C-H: Cc1ccc([C](C=O)C=CC(N)=O)cc1 + [H] | 74.3
C-H: Cc1ccc(C([C]=O)C=CC(N)=O)cc1 + [H] | 90.3
C-H: Cc1ccc(C([C]=CC(N)=O)C=O)cc1 + [H] | 109.1
C-H: Cc1ccc(C(C=O)C=[C]C(N)=O)cc1 + [H] | 109.2
N-H: Cc1ccc(C(C=O)C=CC([NH])=O)cc1 + [H] | 112.1

CC(C)(C)c1c[nH]c(S(C)(=O)=O)n1:

C-C: [CH3] + C[C](C)c1c[nH]c(S(C)(=O)=O)n1 | 78.0
C-C: C[C](C)C + CS(=O)(=O)c1n[c]c[nH]1 | 107.8
C-S: CC(C)(C)c1c[nH][c]n1 + C[S](=O)=O | 85.2
C-S: CC(C)(C)c1c[nH]c([S](=O)=O)n1 + [CH3] | 73.9
C-H: [CH2]C(C)(C)c1c[nH]c(S(C)(=O)=O)n1 + [H] | 102.8
C-H: CC(C)(C)c1[c][nH]c(S(C)(=O)=O)n1 + [H] | 120.4
N-H: CC(C)(C)C1=C[N]C(S(C)(=O)=O)=N1 + [H] | 98.7
C-H: [CH2]S(=O)(=O)c1nc(C(C)(C)C)c[nH]1 + [H] | 104.6

COC(=O)C1CC(=O)N(SC)C1:

C-O: [CH3] + CSN1CC(C([O])=O)CC1=O | 88.9
C-O: C[O] + CSN1CC([C]=O)CC1=O | 101.2
C-C: CO[C]=O + CSN1C[CH]CC1=O | 90.9
N-S: COC(=O)C1C[N]C(=O)C1 + C[S] | 72.1
C-S: COC(=O)C1CC(=O)N([S])C1 + [CH3] | 64.7
C-H: [CH2]OC(=O)C1CC(=O)N(SC)C1 + [H] | 99.7
C-H: COC(=O)[C]1CC(=O)N(SC)C1 + [H] | 90.7
C-H: COC(=O)C1[CH]C(=O)N(SC)C1 + [H] | 95.8
C-H: [CH2]SN1CC(C(=O)OC)CC1=O + [H] | 95.6
C-H: COC(=O)C1[CH]N(SC)C(=O)C1 + [H] | 93.6